# Calculated reaction enthalpies from bond strengths (gas phase, 298.15 K, bond dissociation enthalpies in kJ/mol, from a machine-learned potential, ±2 kJ/mol)

N#Cc1cccc(C2CCC2)c1 + Cl (hydrogen chloride) -> Clc1cccc(C2CCC2)c1 + C#N (hydrogen cyanide)
Broken: C-C in N#Cc1cccc(C2CCC2)c1 560.4, Cl-H in Cl (hydrogen chloride) 431.1
Formed: C-Cl in Clc1cccc(C2CCC2)c1 405.9, C-H in C#N (hydrogen cyanide) 528.3
ΔH = 991.5 - 934.2 = 57.3 kJ/mol